# Bond lengths and angles, computed (gas phase, atoms numbered as in the SMILES, hydrogens last)

## CO[C@@]1(/N=C/c2cocn2)C[C@@H](CCO)[C@H]1B(O)O

| bond | length (Å) |
| --- | --- |
| C1-O2 | 1.427 |
| O2-C3 | 1.413 |
| C3-N4 | 1.452 |
| N4=C5 | 1.273 |
| C5-C6 | 1.457 |
| C6:C7 | 1.356 |
| C7:O8 | 1.361 |
| O8:C9 | 1.353 |
| C9:N10 | 1.287 |
| C3-C11 | 1.536 |
| C11-C12 | 1.543 |
| C12-C13 | 1.516 |
| C13-C14 | 1.521 |
| C14-O15 | 1.433 |
| C12-C16 | 1.573 |
| C16-B17 | 1.601 |
| B17-O18 | 1.355 |
| B17-O19 | 1.360 |
| C16-C3 | 1.554 |
| N10:C6 | 1.394 |

| angle | value (degrees) |
| --- | --- |
| C1-O2-C3 | 113.4 |
| O2-C3-N4 | 114.5 |
| O2-C3-C11 | 114.3 |
| O2-C3-C16 | 118.5 |
| N4-C3-C11 | 108.1 |
| N4-C3-C16 | 109.7 |
| C11-C3-C16 | 88.7 |
| C3-N4-C5 | 118.2 |
| N4-C5-C6 | 120.7 |
| C5-C6-C7 | 129.9 |
| C5-C6-N10 | 121.4 |
| C7-C6-N10 | 108.7 |
| C6-C7-O8 | 108.1 |
| C7-O8-C9 | 104.3 |

## CO[C@@]1(/N=C/c2cocn2)C[C@H](CCO)[C@@H]1B(O)O

| bond | length (Å) |
| --- | --- |
| C1-O2 | 1.415 |
| O2-C3 | 1.416 |
| C3-N4 | 1.445 |
| N4=C5 | 1.271 |
| C5-C6 | 1.455 |
| C6:C7 | 1.357 |
| C7:O8 | 1.361 |
| O8:C9 | 1.357 |
| C9:N10 | 1.285 |
| C3-C11 | 1.537 |
| C11-C12 | 1.543 |
| C12-C13 | 1.514 |
| C13-C14 | 1.513 |
| C14-O15 | 1.427 |
| C12-C16 | 1.558 |
| C16-B17 | 1.582 |
| B17-O18 | 1.370 |
| B17-O19 | 1.362 |
| C16-C3 | 1.560 |
| N10:C6 | 1.395 |

| angle | value (degrees) |
| --- | --- |
| C1-O2-C3 | 114.6 |
| O2-C3-N4 | 114.5 |
| O2-C3-C11 | 107.3 |
| O2-C3-C16 | 113.8 |
| N4-C3-C11 | 115.2 |
| N4-C3-C16 | 114.8 |
| C11-C3-C16 | 88.3 |
| C3-N4-C5 | 118.4 |
| N4-C5-C6 | 122.0 |
| C5-C6-C7 | 126.5 |
| C5-C6-N10 | 125.0 |
| C7-C6-N10 | 108.5 |
| C6-C7-O8 | 108.5 |
| C7-O8-C9 | 103.7 |